Calculated conformers (isolated molecules, atoms numbered as in the SMILES, hydrogens last, from a machine-learned potential, ±0.1 kcal/mol)

CO[C@H]1C=C[C@H](C(N)=O)C=C1

{"conformer": "1", "shape": "C1-O2-C3-C4 -64°; C5-C6-C7-N8 -26°; C6-C7-N8-H19 -172°", "energy_above_the_lowest_kcal_per_mol": 0.00}
{"conformer": "2", "shape": "C1-O2-C3-C4 160°; C5-C6-C7-N8 -25°; C6-C7-N8-H19 -4°", "energy_above_the_lowest_kcal_per_mol": 1.05}
{"conformer": "3", "shape": "C1-O2-C3-C4 -64°; C5-C6-C7-N8 85°; C6-C7-N8-H19 11°", "energy_above_the_lowest_kcal_per_mol": 2.43}
{"conformer": "4", "shape": "C1-O2-C3-C4 159°; C5-C6-C7-N8 89°; C6-C7-N8-H19 10°", "energy_above_the_lowest_kcal_per_mol": 3.31}

CO[C@H]1C=C[C@@H](C)C=C1

{"conformer": "1", "shape": "C1-O2-C3-C4 -64°", "energy_above_the_lowest_kcal_per_mol": 0.00}
{"conformer": "2", "shape": "C1-O2-C3-C4 77°", "energy_above_the_lowest_kcal_per_mol": 1.19}